**Geometry and vibrations (calculated, isolated molecules, Å, at the energy minimum)**

COC/C(Br)=N/O, C3H6BrNO2:

13
C3H6BrNO2
C 0.3243 -1.5536 1.0672
O 0.8709 -0.2940 1.4070
C 1.0133 0.5440 0.2924
C -0.3031 0.9537 -0.3083
Br -1.5180 1.8399 0.8277
N -0.5387 0.6868 -1.5271
O -1.7697 1.1325 -1.9767
H 0.3046 -2.1427 1.9783
H 0.9434 -2.0571 0.3196
H -0.6922 -1.4582 0.6783
H 1.5923 0.0637 -0.5026
H 1.5387 1.4311 0.6405
H -1.7657 0.8541 -2.8962

Vibrational wavenumbers, cm⁻¹: 45, 95, 146, 204, 222, 296, 371, 415, 472, 533, 540, 680, 949, 974, 1060, 1125, 1181, 1188, 1230, 1313, 1386, 1412, 1477, 1489, 1502, 1513, 1682, 3008, 3024, 3071, 3115, 3152, 3827
Zero-point energy: 61.0 kcal/mol
Entropy at 298.15 K (vibrations below 60 cm^-1 counted as 60): 382.2 J/(mol K)
Rotational constants (GHz): 2.197, 1.352, 0.966

2-(4-fluorophenyl)furan, Fc1ccc(-c2ccco2)cc1, C10H7FO:

19
C10H7FO
F -2.7695 -2.8165 -1.9627
C -1.9238 -1.9636 -1.3622
C -1.1367 -2.4207 -0.3226
C -0.2651 -1.5325 0.2947
C -0.1847 -0.2026 -0.1251
C 0.7271 0.7305 0.5215
C 1.0116 2.0485 0.3247
C 2.0084 2.3972 1.2876
C 2.2549 1.2697 1.9961
O 1.4851 0.2441 1.5450
C -0.9961 0.2230 -1.1810
C -1.8698 -0.6538 -1.8060
H -1.2088 -3.4508 -0.0078
H 0.3574 -1.8707 1.1090
H 0.5694 2.6938 -0.4129
H 2.4749 3.3551 1.4308
H 2.9129 1.0381 2.8122
H -0.9459 1.2484 -1.5188
H -2.5012 -0.3372 -2.6224

Vibrational wavenumbers, cm⁻¹: 25, 80, 139, 209, 316, 372, 378, 417, 467, 517, 604, 614, 643, 673, 728, 744, 811, 827, 831, 854, 879, 900, 921, 958, 977, 1030, 1033, 1064, 1106, 1120, 1178, 1192, 1254, 1269, 1313, 1315, 1328, 1412, 1452, 1526, 1559, 1624, 1645, 1665, 3195, 3210, 3218, 3223, 3260, 3270, 3294
Zero-point energy: 89.5 kcal/mol
Entropy at 298.15 K (vibrations below 60 cm^-1 counted as 60): 396.4 J/(mol K)
Rotational constants (GHz): 3.549, 0.480, 0.423

Cc1ccc(C=O)c(S)c1, C8H8OS:

18
C8H8OS
C -1.6054 2.2970 -0.7541
C -0.7932 1.1247 -0.2862
C -0.9141 0.6482 1.0222
C -0.1762 -0.4488 1.4214
C 0.6983 -1.1095 0.5491
C 1.4140 -2.2576 1.1185
O 2.2119 -2.9822 0.5547
C 0.8257 -0.6341 -0.7704
S 1.8674 -1.3229 -1.9993
C 0.0751 0.4791 -1.1579
H -1.8424 2.9634 0.0727
H -2.5465 1.9577 -1.1882
H -1.0746 2.8642 -1.5160
H -1.5794 1.1414 1.7174
H -0.2635 -0.8185 2.4357
H 1.1667 -2.4442 2.1779
H 2.3561 -2.3050 -1.2261
H 0.1799 0.8470 -2.1714

Vibrational wavenumbers, cm⁻¹: 18, 85, 170, 182, 234, 246, 308, 358, 393, 410, 447, 464, 563, 624, 696, 723, 791, 821, 896, 922, 945, 971, 1022, 1026, 1062, 1106, 1164, 1215, 1252, 1293, 1341, 1412, 1418, 1448, 1497, 1498, 1523, 1596, 1651, 1726, 2638, 2942, 3043, 3111, 3135, 3167, 3169, 3194
Zero-point energy: 85.7 kcal/mol
Entropy at 298.15 K (vibrations below 60 cm^-1 counted as 60): 404.4 J/(mol K)
Rotational constants (GHz): 1.989, 0.865, 0.605